Bond dissociation enthalpies, computed (isolated molecules, 298.15 K, from a machine-learned potential, ±2 kJ/mol):

CN(C)CN(C)C=O:

| bond | radicals formed | bond dissociation enthalpy (kJ/mol) |
| --- | --- | --- |
| C-N | [CH3] (methyl radical) + C[N]CN(C)C=O | 334.3 |
| C-N | C[N]C + [CH2]N(C)C=O | 315.5 |
| C-N | [CH2]N(C)C + C[N]C=O | 368.4 |
| C-N | CN(C)C[N]C=O + [CH3] (methyl radical) | 388.6 |
| C-N | C[N]CN(C)C + [CH]=O (formyl radical) | 395.2 |
| C-H | [CH2]N(C)CN(C)C=O + [H] (hydrogen atom) | 394.7 |
| C-H | CN(C)[CH]N(C)C=O + [H] (hydrogen atom) | 388.4 |
| C-H | [CH2]N(C=O)CN(C)C + [H] (hydrogen atom) | 393.6 |
| C-H | CN(C)CN(C)[C]=O + [H] (hydrogen atom) | 394.0 |

NNC1CCSC1:

| bond | radicals formed | bond dissociation enthalpy (kJ/mol) |
| --- | --- | --- |
| N-N | [NH2] (amino radical) + [NH]C1CCSC1 | 270.8 |
| C-N | [NH]N + [CH]1CCSC1 | 277.4 |
| N-H | [NH]NC1CCSC1 + [H] (hydrogen atom) | 335.1 |
| N-H | N[N]C1CCSC1 + [H] (hydrogen atom) | 332.9 |
| C-H | NN[C]1CCSC1 + [H] (hydrogen atom) | 385.7 |
| C-H | NNC1[CH]CSC1 + [H] (hydrogen atom) | 418.5 |
| C-H | NNC1C[CH]SC1 + [H] (hydrogen atom) | 382.9 |
| C-H | NNC1[CH]SCC1 + [H] (hydrogen atom) | 377.8 |

Nc1cc[nH]c1:

| bond | radicals formed | bond dissociation enthalpy (kJ/mol) |
| --- | --- | --- |
| C-N | [NH2] (amino radical) + [c]1cc[nH]c1 | 441.3 |
| N-H | [NH]c1cc[nH]c1 + [H] (hydrogen atom) | 356.6 |
| C-H | Nc1[c]c[nH]c1 + [H] (hydrogen atom) | 500.7 |
| C-H | Nc1c[c][nH]c1 + [H] (hydrogen atom) | 500.0 |
| N-H | NC1=C[N]C=C1 + [H] (hydrogen atom) | 354.0 |
| C-H | Nc1[c][nH]cc1 + [H] (hydrogen atom) | 474.0 |

O=C(O)CC#CCc1ccccc1:

| bond | radicals formed | bond dissociation enthalpy (kJ/mol) |
| --- | --- | --- |
| C-O | O=[C]CC#CCc1ccccc1 + [OH] (hydroxyl radical) | 455.1 |
| C-C | O=[C]O + [CH2]C#CCc1ccccc1 | 328.6 |
| C-C | [CH2]C(=O)O + [C]#CCc1ccccc1 | 494.1 |
| C-C | [C]#CCC(=O)O + [CH2]c1ccccc1 (benzyl radical) | 469.3 |
| C-C | [CH2]C#CCC(=O)O + [c]1ccccc1 (phenyl radical) | 379.5 |
| O-H | [O]C(=O)CC#CCc1ccccc1 + [H] (hydrogen atom) | 456.9 |
| C-H | O=C(O)[CH]C#CCc1ccccc1 + [H] (hydrogen atom) | 347.5 |
| C-H | O=C(O)CC#C[CH]c1ccccc1 + [H] (hydrogen atom) | 331.3 |
| C-H | O=C(O)CC#CCc1[c]cccc1 + [H] (hydrogen atom) | 470.5 |
| C-H | O=C(O)CC#CCc1c[c]ccc1 + [H] (hydrogen atom) | 464.4 |
| C-H | O=C(O)CC#CCc1cc[c]cc1 + [H] (hydrogen atom) | 465.8 |

Nc1nc2ccc(F)cc2[nH]1:

| bond | radicals formed | bond dissociation enthalpy (kJ/mol) |
| --- | --- | --- |
| C-N | [NH2] (amino radical) + Fc1ccc2n[c][nH]c2c1 | 467.4 |
| C-F | Nc1nc2cc[c]cc2[nH]1 + [F] (fluorine atom) | 528.3 |
| N-H | [NH]c1nc2ccc(F)cc2[nH]1 + [H] (hydrogen atom) | 362.5 |
| C-H | Nc1nc2[c]cc(F)cc2[nH]1 + [H] (hydrogen atom) | 480.1 |
| C-H | Nc1nc2c[c]c(F)cc2[nH]1 + [H] (hydrogen atom) | 482.8 |
| C-H | Nc1nc2ccc(F)[c]c2[nH]1 + [H] (hydrogen atom) | 485.0 |
| N-H | NC1=Nc2ccc(F)cc2[N]1 + [H] (hydrogen atom) | 359.6 |

O=Cc1cc(F)oc1C(=O)O:

| bond | radicals formed | bond dissociation enthalpy (kJ/mol) |
| --- | --- | --- |
| C-C | [CH]=O (formyl radical) + O=C(O)c1[c]cc(F)o1 | 439.2 |
| C-F | O=Cc1c[c]oc1C(=O)O + [F] (fluorine atom) | 547.5 |
| C-C | O=Cc1[c]oc(F)c1 + O=[C]O | 471.2 |
| C-O | O=[C]c1oc(F)cc1C=O + [OH] (hydroxyl radical) | 455.7 |
| C-H | O=[C]c1cc(F)oc1C(=O)O + [H] (hydrogen atom) | 391.0 |
| C-H | O=Cc1[c]c(F)oc1C(=O)O + [H] (hydrogen atom) | 517.3 |
| O-H | [O]C(=O)c1oc(F)cc1C=O + [H] (hydrogen atom) | 467.9 |